## Proton affinities, calculated (gas phase, 298.15 K, machine-learned potential, ±2 kJ/mol)

### CS(=O)(=O)Oc1ccc(C=O)cc1

ion formed: atom; proton affinity (kJ/mol)
CS(=O)(=O)Oc1ccc(C=[OH+])cc1: O; 849
CS(=O)(=[OH+])Oc1ccc(C=O)cc1: O; 780
CS(=O)(=O)[OH+]c1ccc(C=O)cc1: O; 718

### N#CC1CCC(O)CC1

[NH+]#CC1CCC(O)CC1: N; 817
N#CC1CCC([OH2+])CC1: O; 801

### CSc1ccc2cc(C(C)=O)oc2c1

CSc1ccc2cc(C(C)=[OH+])oc2c1: O; 902
C[SH+]c1ccc2cc(C(C)=O)oc2c1: S; 834